# Calculated proton affinities (isolated molecules, 298.15 K, ±0.02 eV)

## CCc1cccc(C(=O)OCC(F)(F)F)c1

ion formed                       atom  proton affinity (eV)
CCc1cccc(C(=[OH+])OCC(F)(F)F)c1  O     8.548

## FC(F)C1CC2NCSC2(Cl)CN1

ion formed                   atom  proton affinity (eV)
FC(F)C1CC2NCSC2(Cl)C[NH2+]1  N     9.508
FC(F)C1CC2[NH2+]CSC2(Cl)CN1  N     9.441
FC(F)C1CC2NC[SH+]C2(Cl)CN1   S     8.508

## Nc1c(Br)noc1O

ion formed          atom  proton affinity (eV)
Nc1c(Br)[nH+]oc1O   N     8.932
[NH3+]c1c(Br)noc1O  N     8.661

## CN(C)c1ccc(Br)cc1C1CC1

ion formed                  atom  proton affinity (eV)
C[NH+](C)c1ccc(Br)cc1C1CC1  N     9.899

## Cc1cccc(OCC(C)(C)C)c1

ion formed                 atom  proton affinity (eV)
Cc1cccc([OH+]CC(C)(C)C)c1  O     8.506

## N#CCC(N)C(=O)NCOc1ccccc1

ion formed                     atom  proton affinity (eV)
N#CCC(N)C(=[OH+])NCOc1ccccc1   O     9.274
N#CCC([NH3+])C(=O)NCOc1ccccc1  N     9.122
N#CCC(N)C(=O)NC[OH+]c1ccccc1   O     8.913